# Bond strengths of CCC1CCCC1CN, computed (gas phase, 298.15 K, from a machine-learned potential, ±0.02 eV)

| bond | radicals formed | bond dissociation enthalpy (eV) |
| --- | --- | --- |
| C-C | CCC1[CH]CCC1 + [CH2]N | 3.420 |
| C-N | [CH2]C1CCCC1CC + [NH2] (amino radical) | 3.686 |
| C-C | [CH2]C (ethyl radical) + NCC1[CH]CCC1 | 3.703 |
| C-C | [CH3] (methyl radical) + [CH2]C1CCCC1CN | 3.855 |
| C-H | CCC1CCCC1[CH]N + [H] (hydrogen atom) | 3.993 |
| C-H | CC[C]1CCCC1CN + [H] (hydrogen atom) | 4.141 |
| C-H | CCC1CCC[C]1CN + [H] (hydrogen atom) | 4.157 |
| C-H | CCC1C[CH]CC1CN + [H] (hydrogen atom) | 4.167 |
| C-H | CCC1[CH]CCC1CN + [H] (hydrogen atom) | 4.183 |
| C-H | CCC1CC[CH]C1CN + [H] (hydrogen atom) | 4.188 |
| C-H | C[CH]C1CCCC1CN + [H] (hydrogen atom) | 4.265 |
| N-H | CCC1CCCC1C[NH] + [H] (hydrogen atom) | 4.317 |
| C-H | [CH2]CC1CCCC1CN + [H] (hydrogen atom) | 4.385 |